Isomers of C12H20BN3O5SSi (computed, isolated molecules, 298.15 K, ±1.4 kJ/mol)

isomer: ΔH relative to the lowest isomer listed (kJ/mol)
C[C@@](CSc1coc([Si](C)(C)C)c1)(c1nnno1)[C@@H](O)B(O)O: 9
C[C@@](CSc1coc([Si](C)(C)C)c1)(c1nnno1)[C@H](O)B(O)O: 0